## Electron affinities of radicals, calculated (isolated molecules, 298.15 K, from a machine-learned potential, ±2 kJ/mol)

radical: anion | electron affinity (kJ/mol)
C[Si](C)(C)c1ccc(C[N]C2CCC3SCOC23)[nH]1: C[Si](C)(C)c1ccc(C[N-]C2CCC3SCOC23)[nH]1 | 167
C[Si](C)(C)C1=CC=C(CNC2CCC3SCOC23)[N]1: C[Si](C)(C)c1ccc(CNC2CCC3SCOC23)[n-]1 | 262
[C]#CCN(C)C(=O)CC#N: [C-]#CCN(C)C(=O)CC#N | 360
C#CCN(C)C(=O)[CH]C#N: C#CCN(C)C(=O)[CH-]C#N | 263
CC([NH])CF: CC([NH-])CF | 111